# Conformers, calculated (gas phase, atoms numbered as in the SMILES, hydrogens last, machine-learned potential, ±0.1 kcal/mol)

## CSN(C(C)=O)C(=O)O

{"conformer": "1", "shape": "C1-S2-N3-C4 106°; S2-N3-C4-C5 -5°; S2-N3-C7-O8 7°; N3-C7-O9-H16 -1°; hydrogen bond O9-H···O6 1.60 Å", "energy_above_the_lowest_kcal_per_mol": 0.00}
{"conformer": "2", "shape": "C1-S2-N3-C4 80°; S2-N3-C4-C5 168°; S2-N3-C7-O8 175°; N3-C7-O9-H16 -1°", "energy_above_the_lowest_kcal_per_mol": 3.88}
{"conformer": "3", "shape": "C1-S2-N3-C4 81°; S2-N3-C4-C5 165°; S2-N3-C7-O8 177°; N3-C7-O9-H16 180°", "energy_above_the_lowest_kcal_per_mol": 4.98}
{"conformer": "4", "shape": "C1-S2-N3-C4 -84°; S2-N3-C4-C5 -23°; S2-N3-C7-O8 -23°; N3-C7-O9-H16 178°", "energy_above_the_lowest_kcal_per_mol": 7.17}
{"conformer": "5", "shape": "C1-S2-N3-C4 -87°; S2-N3-C4-C5 -155°; S2-N3-C7-O8 5°; N3-C7-O9-H16 179°", "energy_above_the_lowest_kcal_per_mol": 7.25}

## CP(C)[C@@H](CN)CBr

{"conformer": "1", "shape": "C1-P2-C4-C5 167°; P2-C4-C5-N6 64°; C4-C5-N6-H18 -69°; P2-C4-C7-Br8 171°", "energy_above_the_lowest_kcal_per_mol": 0.00}
{"conformer": "2", "shape": "C1-P2-C4-C5 -86°; P2-C4-C5-N6 -65°; C4-C5-N6-H18 53°; P2-C4-C7-Br8 165°", "energy_above_the_lowest_kcal_per_mol": 0.83}
{"conformer": "3", "shape": "C1-P2-C4-C5 72°; P2-C4-C5-N6 176°; C4-C5-N6-H18 -83°; P2-C4-C7-Br8 -66°", "energy_above_the_lowest_kcal_per_mol": 0.97}
{"conformer": "4", "shape": "C1-P2-C4-C5 170°; P2-C4-C5-N6 176°; C4-C5-N6-H18 53°; P2-C4-C7-Br8 -66°", "energy_above_the_lowest_kcal_per_mol": 1.66}
{"conformer": "5", "shape": "C1-P2-C4-C5 66°; P2-C4-C5-N6 85°; C4-C5-N6-H18 69°; P2-C4-C7-Br8 172°", "energy_above_the_lowest_kcal_per_mol": 2.01}

## O=N[C@@H](CCF)c1ccccc1

{"conformer": "1", "shape": "O1-N2-C3-C4 113°; N2-C3-C4-C5 179°; C3-C4-C5-F6 61°; N2-C3-C7-C8 127°", "energy_above_the_lowest_kcal_per_mol": 0.00}
{"conformer": "2", "shape": "O1-N2-C3-C4 122°; N2-C3-C4-C5 -70°; C3-C4-C5-F6 -64°; N2-C3-C7-C8 -58°", "energy_above_the_lowest_kcal_per_mol": 0.61}
{"conformer": "3", "shape": "O1-N2-C3-C4 114°; N2-C3-C4-C5 180°; C3-C4-C5-F6 178°; N2-C3-C7-C8 119°", "energy_above_the_lowest_kcal_per_mol": 1.02}
{"conformer": "4", "shape": "O1-N2-C3-C4 120°; N2-C3-C4-C5 -69°; C3-C4-C5-F6 -180°; N2-C3-C7-C8 119°", "energy_above_the_lowest_kcal_per_mol": 1.34}
{"conformer": "5", "shape": "O1-N2-C3-C4 118°; N2-C3-C4-C5 -170°; C3-C4-C5-F6 -68°; N2-C3-C7-C8 119°", "energy_above_the_lowest_kcal_per_mol": 2.23}

## C=C[C@@H](Br)Cc1cccs1

{"conformer": "1", "shape": "C1-C2-C3-Br4 115°; C2-C3-C5-C6 62°; C3-C5-C6-C7 -106°", "energy_above_the_lowest_kcal_per_mol": 0.00}
{"conformer": "2", "shape": "C1-C2-C3-Br4 116°; C2-C3-C5-C6 67°; C3-C5-C6-C7 82°", "energy_above_the_lowest_kcal_per_mol": 0.28}
{"conformer": "3", "shape": "C1-C2-C3-Br4 117°; C2-C3-C5-C6 177°; C3-C5-C6-C7 108°", "energy_above_the_lowest_kcal_per_mol": 0.46}
{"conformer": "4", "shape": "C1-C2-C3-Br4 118°; C2-C3-C5-C6 -52°; C3-C5-C6-C7 -85°", "energy_above_the_lowest_kcal_per_mol": 0.85}
{"conformer": "5", "shape": "C1-C2-C3-Br4 -119°; C2-C3-C5-C6 176°; C3-C5-C6-C7 110°", "energy_above_the_lowest_kcal_per_mol": 1.12}

## N#CCC(=S)B(O)O

{"conformer": "1", "shape": "C2-C3-C4-S5 114°; C3-C4-B6-O7 173°; C4-B6-O7-H11 1°; C4-B6-O8-H12 180°", "energy_above_the_lowest_kcal_per_mol": 0.00}
{"conformer": "2", "shape": "C2-C3-C4-S5 139°; C3-C4-B6-O7 16°; C4-B6-O7-H11 9°; C4-B6-O8-H12 -3°", "energy_above_the_lowest_kcal_per_mol": 2.70}
{"conformer": "3", "shape": "C2-C3-C4-S5 130°; C3-C4-B6-O7 147°; C4-B6-O7-H11 179°; C4-B6-O8-H12 179°", "energy_above_the_lowest_kcal_per_mol": 6.00}

## C#C/C=C(/c1cccs1)C1CC1

{"conformer": "1", "shape": "C3-C4-C5-C6 174°; C3-C4-C10-C11 118°", "energy_above_the_lowest_kcal_per_mol": 0.00}
{"conformer": "2", "shape": "C3-C4-C5-C6 22°; C3-C4-C10-C11 107°", "energy_above_the_lowest_kcal_per_mol": 0.49}
{"conformer": "3", "shape": "C3-C4-C5-C6 14°; C3-C4-C10-C11 -51°", "energy_above_the_lowest_kcal_per_mol": 0.86}
{"conformer": "4", "shape": "C3-C4-C5-C6 32°; C3-C4-C10-C11 36°", "energy_above_the_lowest_kcal_per_mol": 1.96}